## Computed conformers (isolated molecules, atoms numbered as in the SMILES, hydrogens last, ±0.4 kJ/mol)

### CC(=O)N[C@H]1O[C@@H]1S(=O)(=O)CC(=O)Oc1ccccc1

conformer: shape, ΔE (kJ/mol)
- 1: C1-C2-N4-C5 -176°; C2-N4-C5-O6 115°; O6-C7-S8-O9 -50°; C7-S8-C11-C12 71°; S8-C11-C12-O13 -70°, 0.0
- 2: C1-C2-N4-C5 11°; C2-N4-C5-O6 100°; O6-C7-S8-O9 -50°; C7-S8-C11-C12 71°; S8-C11-C12-O13 -65°, 3.2
- 3: C1-C2-N4-C5 -180°; C2-N4-C5-O6 -139°; O6-C7-S8-O9 98°; C7-S8-C11-C12 -57°; S8-C11-C12-O13 7°, 6.6
- 4: C1-C2-N4-C5 -178°; C2-N4-C5-O6 -130°; O6-C7-S8-O9 85°; C7-S8-C11-C12 -87°; S8-C11-C12-O13 -116°, 7.7
- 5: C1-C2-N4-C5 -176°; C2-N4-C5-O6 -131°; O6-C7-S8-O9 85°; C7-S8-C11-C12 -87°; S8-C11-C12-O13 -117°, 7.8

### CC(=O)N[C@H]1O[C@H]2CC[C@H]2[C@H]1S(N)(=O)=O

- 1: C1-C2-N4-C5 174°; C2-N4-C5-O6 154°; C10-C11-S12-N13 -172°; C11-S12-N13-H28 -85°; hydrogen bond N13-H···O3 1.95 Å, 0.0
- 2: C1-C2-N4-C5 180°; C2-N4-C5-O6 151°; C10-C11-S12-N13 -173°; C11-S12-N13-H28 -84°; hydrogen bond N13-H···O3 1.96 Å, 1.8
- 3: C1-C2-N4-C5 175°; C2-N4-C5-O6 91°; C10-C11-S12-N13 -59°; C11-S12-N13-H28 117°; hydrogen bond N4-H···O15 2.18 Å, 14.8
- 4: C1-C2-N4-C5 9°; C2-N4-C5-O6 68°; C10-C11-S12-N13 176°; C11-S12-N13-H28 -110°; hydrogen bond N4-H···O14 2.21 Å, 16.0
- 5: C1-C2-N4-C5 8°; C2-N4-C5-O6 70°; C10-C11-S12-N13 -60°; C11-S12-N13-H28 -115°; hydrogen bond N4-H···O15 2.25 Å, 20.0

### CC(=O)N[C@H]1O[C@H]2CC[C@H]2[C@@H]1S(N)(=O)=O

- 1: C1-C2-N4-C5 -170°; C2-N4-C5-O6 138°; C10-C11-S12-N13 -176°; C11-S12-N13-H28 -78°; hydrogen bond N13-H···O3 1.94 Å, 0.0
- 2: C1-C2-N4-C5 172°; C2-N4-C5-O6 147°; C10-C11-S12-N13 -72°; C11-S12-N13-H28 143°; hydrogen bond N13-H···O3 2.05 Å, 1.3
- 3: C1-C2-N4-C5 -171°; C2-N4-C5-O6 138°; C10-C11-S12-N13 180°; C11-S12-N13-H28 -144°; hydrogen bond N13-H···O3 2.02 Å, 5.4
- 4: C1-C2-N4-C5 176°; C2-N4-C5-O6 -68°; C10-C11-S12-N13 64°; C11-S12-N13-H28 -121°, 13.1
- 5: C1-C2-N4-C5 -170°; C2-N4-C5-O6 171°; C10-C11-S12-N13 -168°; C11-S12-N13-H28 -88°, 14.3

### CC(=O)N[C@H]1O[C@H]2CC[C@@H]2[C@@H]1S(N)(=O)=O

- 1: C1-C2-N4-C5 -175°; C2-N4-C5-O6 155°; C10-C11-S12-N13 177°; C11-S12-N13-H28 47°; hydrogen bond N13-H···O3 2.01 Å, 0.0
- 2: C1-C2-N4-C5 -177°; C2-N4-C5-O6 170°; C10-C11-S12-N13 -166°; C11-S12-N13-H28 85°; hydrogen bond N13-H···O3 2.19 Å, 5.3
- 3: C1-C2-N4-C5 -173°; C2-N4-C5-O6 138°; C10-C11-S12-N13 178°; C11-S12-N13-H28 73°; hydrogen bond N13-H···O3 2.06 Å, 7.0
- 4: C1-C2-N4-C5 167°; C2-N4-C5-O6 -69°; C10-C11-S12-N13 -173°; C11-S12-N13-H28 -104°, 12.6
- 5: C1-C2-N4-C5 172°; C2-N4-C5-O6 -70°; C10-C11-S12-N13 -50°; C11-S12-N13-H28 110°, 18.3

### CC(=O)N[C@H]1OC[C@@H](C)[C@]1(C)C(F)(F)F

- 1: C1-C2-N4-C5 -174°; C2-N4-C5-O6 114°; C8-C10-C12-F13 -53°, 0.0
- 2: C1-C2-N4-C5 -171°; C2-N4-C5-O6 113°; C8-C10-C12-F13 -173°, 0.2
- 3: C1-C2-N4-C5 11°; C2-N4-C5-O6 105°; C8-C10-C12-F13 67°, 5.0
- 4: C1-C2-N4-C5 171°; C2-N4-C5-O6 -58°; C8-C10-C12-F13 -58°, 5.7

### CC(=O)N[C@H]1OC[C@H](/C=N/c2ccccc2C)O1

- 1: C1-C2-N4-C5 -179°; C2-N4-C5-O6 121°; C7-C8-C9-N10 106°; C9-N10-C11-C12 48°, 0.0
- 2: C1-C2-N4-C5 175°; C2-N4-C5-O6 124°; C7-C8-C9-N10 112°; C9-N10-C11-C12 -47°, 0.3
- 3: C1-C2-N4-C5 176°; C2-N4-C5-O6 121°; C7-C8-C9-N10 107°; C9-N10-C11-C12 -50°, 0.3
- 4: C1-C2-N4-C5 -179°; C2-N4-C5-O6 121°; C7-C8-C9-N10 109°; C9-N10-C11-C12 -49°, 0.4
- 5: C1-C2-N4-C5 177°; C2-N4-C5-O6 120°; C7-C8-C9-N10 29°; C9-N10-C11-C12 -48°, 1.6